Conformers, calculated (isolated molecules, atoms numbered as in the SMILES, hydrogens last, ±0.004 eV)

O=P(O)(O)O/C=C\CCl

conformer,shape,relative energy (eV)
1,O1-P2-O3-H10 147°; O1-P2-O4-H11 -16°; O1-P2-O5-C6 -53°; P2-O5-C6-C7 -128°; C6-C7-C8-Cl9 81°,0.000
2,O1-P2-O3-H10 -29°; O1-P2-O4-H11 -36°; O1-P2-O5-C6 -35°; P2-O5-C6-C7 -164°; C6-C7-C8-Cl9 -112°,0.033
3,O1-P2-O3-H10 -24°; O1-P2-O4-H11 -32°; O1-P2-O5-C6 -41°; P2-O5-C6-C7 -156°; C6-C7-C8-Cl9 119°,0.038
4,O1-P2-O3-H10 -42°; O1-P2-O4-H11 -28°; O1-P2-O5-C6 178°; P2-O5-C6-C7 -175°; C6-C7-C8-Cl9 116°,0.081
5,O1-P2-O3-H10 25°; O1-P2-O4-H11 43°; O1-P2-O5-C6 -177°; P2-O5-C6-C7 178°; C6-C7-C8-Cl9 118°,0.090

C=CC[N@]1C[C@H]1c1ccccc1

conformer,shape,relative energy (eV)
1,C1-C2-C3-N4 -1°; C2-C3-N4-C5 153°; C5-C6-C7-C8 -128°,0.000
2,C1-C2-C3-N4 -124°; C2-C3-N4-C5 154°; C5-C6-C7-C8 52°,0.021
3,C1-C2-C3-N4 122°; C2-C3-N4-C5 -87°; C5-C6-C7-C8 51°,0.023
4,C1-C2-C3-N4 -2°; C2-C3-N4-C5 -87°; C5-C6-C7-C8 -127°,0.025

CC(=O)OCO/C=C/[SiH3]

conformer,shape,relative energy (eV)
1,C1-C2-O4-C5 177°; C2-O4-C5-O6 -82°; O4-C5-O6-C7 -73°; C5-O6-C7-C8 7°,0.000
2,C1-C2-O4-C5 -177°; C2-O4-C5-O6 125°; O4-C5-O6-C7 -78°; C5-O6-C7-C8 -2°,0.014
3,C1-C2-O4-C5 176°; C2-O4-C5-O6 -84°; O4-C5-O6-C7 -69°; C5-O6-C7-C8 176°,0.034
4,C1-C2-O4-C5 179°; C2-O4-C5-O6 -180°; O4-C5-O6-C7 -77°; C5-O6-C7-C8 6°,0.041
5,C1-C2-O4-C5 -177°; C2-O4-C5-O6 83°; O4-C5-O6-C7 180°; C5-O6-C7-C8 -1°,0.056

CC(=O)OCO/C=C\[SiH3]

conformer,shape,relative energy (eV)
1,C1-C2-O4-C5 178°; C2-O4-C5-O6 -94°; O4-C5-O6-C7 88°; C5-O6-C7-C8 -173°,0.000
2,C1-C2-O4-C5 177°; C2-O4-C5-O6 -96°; O4-C5-O6-C7 85°; C5-O6-C7-C8 -169°,0.001
3,C1-C2-O4-C5 175°; C2-O4-C5-O6 -83°; O4-C5-O6-C7 -73°; C5-O6-C7-C8 168°,0.021
4,C1-C2-O4-C5 180°; C2-O4-C5-O6 -176°; O4-C5-O6-C7 -74°; C5-O6-C7-C8 168°,0.060
5,C1-C2-O4-C5 180°; C2-O4-C5-O6 -178°; O4-C5-O6-C7 -75°; C5-O6-C7-C8 170°,0.060